Electron affinities of radicals (computed, gas phase, 298.15 K, ±0.5 kcal/mol)

| radical | anion | electron affinity (kcal/mol) |
| --- | --- | --- |
| [CH2]S(=O)C=CO[Si](C)(C)C | [CH2-]S(=O)C=CO[Si](C)(C)C | 43.4 |